**Conformers, computed (isolated molecules, atoms numbered as in the SMILES, hydrogens last, ±0.1 kcal/mol)**

CN(C)[C@@H]1CO[C@@H](O)C1:

conformer: shape, ΔE (kcal/mol)
1: C1-N2-C4-C5 -64°; O6-C7-O8-H20 -56°, 0.00
2: C1-N2-C4-C5 60°; O6-C7-O8-H20 -57°, 0.70
3: C1-N2-C4-C5 51°; O6-C7-O8-H20 -58°, 0.92

CC(C)(C)/C=C/[C@@H]1C[C@@H]1[N+](=O)[O-]:

1: C1-C2-C5-C6 120°; C5-C6-C7-C8 -152°; C8-C9-N10-O11 164°, 0.00
2: C1-C2-C5-C6 117°; C5-C6-C7-C8 141°; C8-C9-N10-O11 172°, 1.75

CC(C)(C)/C=C\[C@@H]1C[C@H]1[N+](=O)[O-]:

1: C1-C2-C5-C6 -59°; C5-C6-C7-C8 -156°; C8-C9-N10-O11 32°, 0.00
2: C1-C2-C5-C6 121°; C5-C6-C7-C8 -155°; C8-C9-N10-O11 31°, 0.37
3: C1-C2-C5-C6 0°; C5-C6-C7-C8 162°; C8-C9-N10-O11 28°, 0.69
4: C1-C2-C5-C6 27°; C5-C6-C7-C8 154°; C8-C9-N10-O11 29°, 0.84
5: C1-C2-C5-C6 93°; C5-C6-C7-C8 -81°; C8-C9-N10-O11 33°, 1.63